Bond dissociation enthalpy by substituent (calculated, isolated molecules, 298.15 K, ±0.6 kcal/mol)

{"substituent": "carbamoyl", "molecule": "NC(=O)c1ccc2c(Br)c[nH]c2c1", "product": "NC(=O)c1c[c]c2c(Br)c[nH]c2c1 + [H]", "bond_dissociation_enthalpy_kcal_per_mol": 114.4}
{"substituent": "bromo", "molecule": "Brc1ccc2c(Br)c[nH]c2c1", "product": "Brc1c[c]c2c(Br)c[nH]c2c1 + [H]", "bond_dissociation_enthalpy_kcal_per_mol": 114.3}
{"substituent": "trifluoromethyl", "molecule": "FC(F)(F)c1ccc2c(Br)c[nH]c2c1", "product": "FC(F)(F)c1c[c]c2c(Br)c[nH]c2c1 + [H]", "bond_dissociation_enthalpy_kcal_per_mol": 114.7}
{"substituent": "mercapto", "molecule": "Sc1ccc2c(Br)c[nH]c2c1", "product": "Sc1c[c]c2c(Br)c[nH]c2c1 + [H]", "bond_dissociation_enthalpy_kcal_per_mol": 114.1}
{"substituent": "ethyl", "molecule": "CCc1ccc2c(Br)c[nH]c2c1", "product": "CCc1c[c]c2c(Br)c[nH]c2c1 + [H]", "bond_dissociation_enthalpy_kcal_per_mol": 114.0}
{"substituent": "aminomethyl", "molecule": "NCc1ccc2c(Br)c[nH]c2c1", "product": "NCc1c[c]c2c(Br)c[nH]c2c1 + [H]", "bond_dissociation_enthalpy_kcal_per_mol": 114.0}
{"substituent": "formyl", "molecule": "O=Cc1ccc2c(Br)c[nH]c2c1", "product": "O=Cc1c[c]c2c(Br)c[nH]c2c1 + [H]", "bond_dissociation_enthalpy_kcal_per_mol": 114.5}
{"substituent": "carboxy", "molecule": "O=C(O)c1ccc2c(Br)c[nH]c2c1", "product": "O=C(O)c1c[c]c2c(Br)c[nH]c2c1 + [H]", "bond_dissociation_enthalpy_kcal_per_mol": 114.5}
{"substituent": "chloro", "molecule": "Clc1ccc2c(Br)c[nH]c2c1", "product": "Clc1c[c]c2c(Br)c[nH]c2c1 + [H]", "bond_dissociation_enthalpy_kcal_per_mol": 114.4}
{"substituent": "methylsulfonyl", "molecule": "CS(=O)(=O)c1ccc2c(Br)c[nH]c2c1", "product": "CS(=O)(=O)c1c[c]c2c(Br)c[nH]c2c1 + [H]", "bond_dissociation_enthalpy_kcal_per_mol": 114.6}
{"substituent": "fluoro", "molecule": "Fc1ccc2c(Br)c[nH]c2c1", "product": "Fc1c[c]c2c(Br)c[nH]c2c1 + [H]", "bond_dissociation_enthalpy_kcal_per_mol": 114.5}
{"substituent": "phenyl", "molecule": "Brc1c[nH]c2cc(-c3ccccc3)ccc12", "product": "Brc1c[nH]c2cc(-c3ccccc3)c[c]c12 + [H]", "bond_dissociation_enthalpy_kcal_per_mol": 114.1}
{"substituent": "nitro", "molecule": "O=[N+]([O-])c1ccc2c(Br)c[nH]c2c1", "product": "O=[N+]([O-])c1c[c]c2c(Br)c[nH]c2c1 + [H]", "bond_dissociation_enthalpy_kcal_per_mol": 114.9}
{"substituent": "acetyl", "molecule": "CC(=O)c1ccc2c(Br)c[nH]c2c1", "product": "CC(=O)c1c[c]c2c(Br)c[nH]c2c1 + [H]", "bond_dissociation_enthalpy_kcal_per_mol": 114.3}
{"substituent": "ethynyl", "molecule": "C#Cc1ccc2c(Br)c[nH]c2c1", "product": "C#Cc1c[c]c2c(Br)c[nH]c2c1 + [H]", "bond_dissociation_enthalpy_kcal_per_mol": 114.4}
{"substituent": "methoxy", "molecule": "COc1ccc2c(Br)c[nH]c2c1", "product": "COc1c[c]c2c(Br)c[nH]c2c1 + [H]", "bond_dissociation_enthalpy_kcal_per_mol": 114.2}
{"substituent": "H", "molecule": "Brc1c[nH]c2ccccc12", "product": "Brc1c[nH]c2ccc[c]c12 + [H]", "bond_dissociation_enthalpy_kcal_per_mol": 114.1}
{"substituent": "methylthio", "molecule": "CSc1ccc2c(Br)c[nH]c2c1", "product": "CSc1c[c]c2c(Br)c[nH]c2c1 + [H]", "bond_dissociation_enthalpy_kcal_per_mol": 114.0}
{"substituent": "hydroxy", "molecule": "Oc1ccc2c(Br)c[nH]c2c1", "product": "Oc1c[c]c2c(Br)c[nH]c2c1 + [H]", "bond_dissociation_enthalpy_kcal_per_mol": 114.3}
{"substituent": "methyl", "molecule": "Cc1ccc2c(Br)c[nH]c2c1", "product": "Cc1c[c]c2c(Br)c[nH]c2c1 + [H]", "bond_dissociation_enthalpy_kcal_per_mol": 114.0}